## Computed geometry and vibrations (gas phase, Å, at the energy minimum)

### C=C[C@H]1CCN(CO)C(=O)C1, C8H13NO2

Frequencies (harmonic, cm-1): 55, 75, 84, 136, 154, 212, 251, 318, 349, 362, 428, 484, 496, 529, 561, 664, 683, 688, 762, 842, 913, 941, 947, 976, 985, 1019, 1044, 1066, 1084, 1131, 1135, 1169, 1191, 1211, 1264, 1282, 1299, 1309, 1322, 1333, 1369, 1381, 1397, 1410, 1441, 1466, 1469, 1486, 1494, 1509, 1536, 1695, 1711, 3013, 3020, 3034, 3040, 3076, 3081, 3097, 3123, 3131, 3140, 3147, 3239, 3783
Zero-point energy: 130.1 kcal/mol
Entropy at 298.15 K (vibrations below 60 cm^-1 counted as 60): 429.7 J/(mol K)
Rotational constants (GHz): 2.392, 0.639, 0.561

24
C8H13NO2
H 0.021 -2.200 -0.962
H -2.701 1.333 2.021
H -2.450 2.696 0.294
H -3.457 0.171 0.901
H 1.418 0.230 1.539
H 0.239 -1.890 0.760
O -3.046 1.967 0.092
C -0.349 1.202 0.930
H 4.189 -1.301 -1.749
H 1.659 1.537 0.391
N -1.409 0.365 0.736
C 0.013 -1.419 -0.201
C 1.033 0.677 0.617
C 1.069 -0.362 -0.502
C 2.436 -0.957 -0.630
C -1.365 -0.790 -0.155
H -2.098 -1.513 0.203
C 3.207 -0.853 -1.711
H 2.799 -1.503 0.236
H 0.813 0.126 -1.448
H 2.871 -0.312 -2.586
C -2.709 0.953 1.002
H -1.669 -0.486 -1.161
O -0.513 2.329 1.382

### C#Cc1ccc2cc(CCO)c3c(c2c1)CCCC3, C18H18O

Frequencies (harmonic, cm-1): 46, 61, 82, 86, 108, 124, 149, 167, 201, 237, 283, 300, 314, 333, 355, 377, 396, 428, 446, 451, 488, 494, 514, 537, 547, 589, 613, 618, 642, 660, 687, 708, 761, 780, 828, 835, 846, 872, 887, 902, 909, 922, 930, 947, 982, 996, 1020, 1043, 1070, 1091, 1105, 1108, 1130, 1161, 1170, 1198, 1199, 1211, 1218, 1237, 1247, 1285, 1294, 1307, 1329, 1360, 1377, 1380, 1382, 1388, 1398, 1410, 1425, 1427, 1447, 1476, 1480, 1488, 1495, 1497, 1508, 1516, 1536, 1609, 1645, 1668, 2162, 3008, 3012, 3013, 3025, 3031, 3054, 3071, 3084, 3086, 3089, 3103, 3106, 3164, 3179, 3206, 3214, 3463, 3806
Zero-point energy: 195.3 kcal/mol
Entropy at 298.15 K (vibrations below 60 cm^-1 counted as 60): 537.2 J/(mol K)
Rotational constants (GHz): 0.569, 0.263, 0.189

37
C18H18O
C 1.393 3.356 0.740
H -1.775 3.497 -0.481
C -0.021 -2.595 -0.543
C 0.152 3.906 0.330
C 2.179 -0.844 0.383
C 1.613 1.997 0.635
H 1.340 -4.165 0.009
H -3.416 -0.189 0.781
H 3.292 -2.683 0.381
H 2.558 -2.288 -1.165
C -1.627 0.834 -0.777
H 2.958 -0.204 -0.033
C -0.619 1.689 -0.275
H 4.029 5.592 2.058
C -2.577 -1.385 -1.344
H -2.209 -2.252 -1.892
H 2.293 -0.795 1.471
C 3.271 4.949 1.685
C 0.826 -0.283 0.006
C 2.394 -2.275 -0.084
H -0.007 4.971 0.417
H -2.885 -2.457 0.516
C -1.442 -0.522 -0.859
C 1.173 -3.113 0.242
C 0.618 1.129 0.124
H -0.930 -3.092 -0.204
H 2.565 1.605 0.959
H -3.199 -0.806 -2.027
C 2.413 4.215 1.257
H 0.096 -2.869 -1.598
C -0.196 -1.095 -0.445
C -3.466 -1.860 -0.194
O -4.103 -0.785 0.469
H -4.267 -2.487 -0.583
H -2.564 1.269 -1.107
H 0.965 -3.048 1.314
C -0.825 3.085 -0.166